Bond lengths and angles, calculated (gas phase, atoms numbered as in the SMILES, hydrogens last)

CC(C)[C@@H]1CCC[C@H](F)O1

bond: length (Å)
- C1-C2: 1.524
- C2-C3: 1.525
- C2-C4: 1.522
- C4-C5: 1.522
- C5-C6: 1.526
- C6-C7: 1.525
- C7-C8: 1.507
- C8-F9: 1.366
- C8-O10: 1.392
- O10-C4: 1.429
- C1-H11: 1.092
- C1-H12: 1.090
- C1-H13: 1.087
- C2-H14: 1.094
- C3-H15: 1.089
- C3-H16: 1.088
- C3-H17: 1.092
- C4-H18: 1.102
- C5-H19: 1.093
- C5-H20: 1.089
- C6-H21: 1.094
- C6-H22: 1.089
- C7-H23: 1.090
- C7-H24: 1.091
- C8-H25: 1.098

angle: value (degrees)
- C1-C2-C3: 110.3
- C1-C2-C4: 110.6
- C3-C2-C4: 111.2
- C2-C4-C5: 114.7
- C2-C4-O10: 106.7
- C5-C4-O10: 109.5
- C4-C5-C6: 110.6
- C5-C6-C7: 110.5
- C6-C7-C8: 108.6
- C7-C8-F9: 110.3
- C7-C8-O10: 111.7
- F9-C8-O10: 105.8
- C8-O10-C4: 112.4

CC(C)[C@@H]1CCC[C@H](N(C)C)O1

bond: length (Å)
- C1-C2: 1.525
- C2-C3: 1.524
- C2-C4: 1.523
- C4-C5: 1.522
- C5-C6: 1.525
- C6-C7: 1.525
- C7-C8: 1.517
- C8-N9: 1.432
- N9-C10: 1.455
- N9-C11: 1.456
- C8-O12: 1.432
- O12-C4: 1.422
- C1-H13: 1.088
- C1-H14: 1.090
- C1-H15: 1.092
- C2-H16: 1.094
- C3-H17: 1.087
- C3-H18: 1.090
- C3-H19: 1.093
- C4-H20: 1.104
- C5-H21: 1.090
- C5-H22: 1.094
- C6-H23: 1.094
- C6-H24: 1.090
- C7-H25: 1.091
- C7-H26: 1.090
- C8-H27: 1.100
- C10-H28: 1.097
- C10-H29: 1.089
- C10-H30: 1.089
- C11-H31: 1.089
- C11-H32: 1.096
- C11-H33: 1.087

angle: value (degrees)
- C1-C2-C3: 110.2
- C1-C2-C4: 111.5
- C3-C2-C4: 110.6
- C2-C4-C5: 114.3
- C2-C4-O12: 107.0
- C5-C4-O12: 109.8
- C4-C5-C6: 110.6
- C5-C6-C7: 110.5
- C6-C7-C8: 109.0
- C7-C8-N9: 114.2
- C7-C8-O12: 109.7
- N9-C8-O12: 110.0
- C8-N9-C10: 111.6
- C8-N9-C11: 114.5

CC(C)[C@@H]1CCC[C@@H](N)O1

bond: length (Å)
- C1-C2: 1.524
- C2-C3: 1.525
- C2-C4: 1.526
- C4-C5: 1.521
- C5-C6: 1.525
- C6-C7: 1.525
- C7-C8: 1.523
- C8-N9: 1.441
- C8-O10: 1.432
- O10-C4: 1.423
- C1-H11: 1.089
- C1-H12: 1.089
- C1-H13: 1.090
- C2-H14: 1.095
- C3-H15: 1.090
- C3-H16: 1.091
- C3-H17: 1.089
- C4-H18: 1.101
- C5-H19: 1.092
- C5-H20: 1.092
- C6-H21: 1.090
- C6-H22: 1.094
- C7-H23: 1.091
- C7-H24: 1.089
- C8-H25: 1.088
- N9-H26: 1.011
- N9-H27: 1.010

angle: value (degrees)
- C1-C2-C3: 110.4
- C1-C2-C4: 112.9
- C3-C2-C4: 110.3
- C2-C4-C5: 114.7
- C2-C4-O10: 107.5
- C5-C4-O10: 110.6
- C4-C5-C6: 109.7
- C5-C6-C7: 109.4
- C6-C7-C8: 111.3
- C7-C8-N9: 110.9
- C7-C8-O10: 110.4
- N9-C8-O10: 114.6
- C8-O10-C4: 114.6

CC(C)[C@@H]1CCC[C@@H](S)O1

bond: length (Å)
- C1-C2: 1.524
- C2-C3: 1.524
- C2-C4: 1.525
- C4-C5: 1.521
- C5-C6: 1.526
- C6-C7: 1.524
- C7-C8: 1.525
- C8-S9: 1.836
- C8-O10: 1.405
- O10-C4: 1.429
- C1-H11: 1.090
- C1-H12: 1.088
- C1-H13: 1.091
- C2-H14: 1.093
- C3-H15: 1.089
- C3-H16: 1.091
- C3-H17: 1.091
- C4-H18: 1.099
- C5-H19: 1.092
- C5-H20: 1.091
- C6-H21: 1.090
- C6-H22: 1.093
- C7-H23: 1.089
- C7-H24: 1.093
- C8-H25: 1.088
- S9-H26: 1.336

angle: value (degrees)
- C1-C2-C3: 111.1
- C1-C2-C4: 113.0
- C3-C2-C4: 111.0
- C2-C4-C5: 115.8
- C2-C4-O10: 106.5
- C5-C4-O10: 109.9
- C4-C5-C6: 109.9
- C5-C6-C7: 109.9
- C6-C7-C8: 111.5
- C7-C8-S9: 113.2
- C7-C8-O10: 111.5
- S9-C8-O10: 113.4
- C8-O10-C4: 114.4